Calculated vibrations (isolated molecules, harmonic)

**C1C[C@H](C2CC2)N[C@@H](C2CC2)C1, C11H19N**

Frequencies (harmonic, cm-1): 54, 83, 94, 126, 167, 192, 274, 286, 289, 360, 404, 435, 459, 509, 531, 643, 766, 781, 790, 821, 834, 837, 856, 868, 895, 912, 917, 952, 954, 983, 996, 1011, 1046, 1047, 1074, 1075, 1076, 1090, 1102, 1137, 1140, 1146, 1176, 1201, 1202, 1214, 1218, 1220, 1226, 1245, 1301, 1312, 1327, 1336, 1360, 1375, 1388, 1396, 1430, 1440, 1472, 1473, 1477, 1488, 1496, 1505, 1517, 1519, 2907, 3014, 3027, 3029, 3040, 3076, 3082, 3090, 3134, 3137, 3140, 3143, 3163, 3165, 3222, 3225, 3235, 3238, 3504
Zero-point energy: 747.1 kJ/mol
Entropy at 298.15 K (vibrations below 60 cm^-1 counted as 60): 440.5 J/(mol K)
Rotational constants (GHz): 1.444, 0.634, 0.495

**C1CC[C@H](C2CC2)NC1, C8H15N**

Frequencies (harmonic, cm-1): 86, 116, 165, 248, 270, 345, 412, 427, 465, 493, 550, 778, 790, 825, 837, 856, 866, 899, 921, 941, 969, 989, 1040, 1050, 1074, 1076, 1092, 1137, 1140, 1163, 1174, 1202, 1216, 1221, 1245, 1287, 1299, 1322, 1344, 1368, 1376, 1387, 1412, 1439, 1472, 1477, 1488, 1492, 1498, 1510, 1519, 2886, 2927, 3020, 3032, 3039, 3077, 3082, 3084, 3091, 3138, 3145, 3164, 3226, 3239, 3520
Zero-point energy: 582.8 kJ/mol
Entropy at 298.15 K (vibrations below 60 cm^-1 counted as 60): 375.8 J/(mol K)
Rotational constants (GHz): 3.578, 1.037, 0.868

**C1CCNCC1, C5H11N**

Frequencies (harmonic, cm-1): 245, 252, 405, 431, 448, 544, 782, 825, 837, 878, 896, 919, 983, 1062, 1075, 1076, 1156, 1173, 1178, 1192, 1294, 1302, 1322, 1355, 1370, 1388, 1388, 1429, 1479, 1489, 1490, 1498, 1506, 1516, 2928, 2929, 3021, 3039, 3039, 3077, 3081, 3083, 3088, 3092, 3537
Zero-point energy: 419.3 kJ/mol
Entropy at 298.15 K (vibrations below 60 cm^-1 counted as 60): 309.1 J/(mol K)
Rotational constants (GHz): 4.579, 4.486, 2.572

**C=C[C@H]1CCC[C@H](C(C)(C)C)N1, C11H21N**

Frequencies (harmonic, cm-1): 48, 61, 111, 131, 186, 238, 244, 256, 278, 281, 323, 331, 343, 354, 380, 411, 447, 462, 509, 535, 660, 705, 776, 796, 828, 868, 892, 917, 940, 947, 952, 959, 961, 984, 1006, 1022, 1042, 1054, 1082, 1093, 1104, 1148, 1172, 1210, 1223, 1245, 1265, 1289, 1304, 1317, 1330, 1347, 1358, 1372, 1382, 1392, 1398, 1402, 1405, 1428, 1464, 1479, 1486, 1490, 1492, 1495, 1503, 1505, 1511, 1525, 1535, 1683, 2908, 3021, 3027, 3029, 3032, 3033, 3043, 3044, 3078, 3090, 3095, 3098, 3099, 3102, 3106, 3118, 3125, 3135, 3156, 3228, 3533
Zero-point energy: 800.1 kJ/mol
Entropy at 298.15 K (vibrations below 60 cm^-1 counted as 60): 464.6 J/(mol K)
Rotational constants (GHz): 1.429, 0.632, 0.528

**C=C[C@H]1CCC[C@@H](C(C)(C)C)N1, C11H21N**

Frequencies (harmonic, cm-1): 44, 69, 109, 125, 178, 225, 251, 254, 268, 284, 296, 334, 340, 362, 394, 414, 450, 467, 520, 542, 569, 690, 776, 810, 851, 862, 912, 919, 941, 949, 952, 959, 968, 990, 1005, 1021, 1042, 1052, 1083, 1114, 1146, 1154, 1177, 1196, 1230, 1249, 1265, 1294, 1297, 1310, 1321, 1339, 1347, 1370, 1385, 1386, 1399, 1402, 1410, 1429, 1463, 1477, 1485, 1487, 1490, 1494, 1500, 1501, 1511, 1525, 1533, 1694, 2884, 2920, 3020, 3022, 3028, 3031, 3034, 3044, 3077, 3088, 3096, 3097, 3101, 3103, 3106, 3118, 3126, 3140, 3154, 3234, 3533
Zero-point energy: 799.2 kJ/mol
Entropy at 298.15 K (vibrations below 60 cm^-1 counted as 60): 465.8 J/(mol K)
Rotational constants (GHz): 1.446, 0.600, 0.485

**C=C[C@H]1CCC[C@H](C(C)=O)N1, C9H15NO**

Frequencies (harmonic, cm-1): 56, 70, 98, 127, 174, 214, 274, 289, 322, 343, 410, 420, 470, 510, 535, 573, 664, 699, 765, 805, 844, 876, 904, 943, 955, 973, 979, 988, 1021, 1039, 1079, 1093, 1122, 1154, 1188, 1193, 1229, 1237, 1290, 1307, 1314, 1339, 1352, 1369, 1374, 1389, 1395, 1397, 1466, 1470, 1483, 1487, 1495, 1504, 1507, 1695, 1767, 2985, 3001, 3013, 3032, 3043, 3054, 3081, 3092, 3102, 3114, 3141, 3153, 3160, 3236, 3519
Zero-point energy: 602.7 kJ/mol
Entropy at 298.15 K (vibrations below 60 cm^-1 counted as 60): 433.2 J/(mol K)
Rotational constants (GHz): 1.747, 0.820, 0.653